## Calculated conformers (gas phase, atoms numbered as in the SMILES, hydrogens last, ±0.004 eV)

### O=CC[C@@H](C=O)COc1ccccc1

conformer	shape	relative energy (eV)
1	O1-C2-C3-C4 16°; C2-C3-C4-C5 73°; C3-C4-C5-O6 -4°; C3-C4-C7-O8 -60°; C4-C7-O8-C9 179°	0.000
2	O1-C2-C3-C4 1°; C2-C3-C4-C5 71°; C3-C4-C5-O6 120°; C3-C4-C7-O8 61°; C4-C7-O8-C9 -180°	0.031
3	O1-C2-C3-C4 -3°; C2-C3-C4-C5 65°; C3-C4-C5-O6 41°; C3-C4-C7-O8 180°; C4-C7-O8-C9 179°	0.032
4	O1-C2-C3-C4 1°; C2-C3-C4-C5 -61°; C3-C4-C5-O6 -29°; C3-C4-C7-O8 63°; C4-C7-O8-C9 180°	0.038

### OB(O)/C(=C/C1CCC1)C1CC1

conformer	shape	relative energy (eV)
1	H13-O1-B2-O3 1°; O1-B2-O3-H14 -177°; O1-B2-C4-C5 2°; C4-C5-C6-C7 -118°; B2-C4-C10-C11 -60°	0.000
2	H13-O1-B2-O3 1°; O1-B2-O3-H14 -1°; O1-B2-C4-C5 7°; C4-C5-C6-C7 -137°; B2-C4-C10-C11 61°	0.197
3	H13-O1-B2-O3 0°; O1-B2-O3-H14 -1°; O1-B2-C4-C5 6°; C4-C5-C6-C7 -169°; B2-C4-C10-C11 121°	0.249

### OB(O)/C(=C\C1CCC1)C1CC1

conformer	shape	relative energy (eV)
1	H13-O1-B2-O3 1°; O1-B2-O3-H14 -178°; O1-B2-C4-C5 16°; C4-C5-C6-C7 130°; B2-C4-C10-C11 -76°	0.000
2	H13-O1-B2-O3 176°; O1-B2-O3-H14 0°; O1-B2-C4-C5 -42°; C4-C5-C6-C7 118°; B2-C4-C10-C11 -82°	0.077
3	H13-O1-B2-O3 -1°; O1-B2-O3-H14 1°; O1-B2-C4-C5 -20°; C4-C5-C6-C7 126°; B2-C4-C10-C11 -83°	0.205

### NC[P@@H]C1CC1

conformer	shape	relative energy (eV)
1	H7-N1-C2-P3 -64°; N1-C2-P3-C4 -51°; C2-P3-C4-C5 -168°	0.000
2	H7-N1-C2-P3 -59°; N1-C2-P3-C4 75°; C2-P3-C4-C5 -95°	0.009
3	H7-N1-C2-P3 -56°; N1-C2-P3-C4 -172°; C2-P3-C4-C5 -96°	0.026
4	H7-N1-C2-P3 -180°; N1-C2-P3-C4 83°; C2-P3-C4-C5 -164°	0.040
5	H7-N1-C2-P3 -62°; N1-C2-P3-C4 -176°; C2-P3-C4-C5 -162°	0.044